# Computed conformers (isolated molecules, atoms numbered as in the SMILES, hydrogens last, ±0.4 kJ/mol)

## O/C=C\c1cccc(Cl)c1

conformer	shape	energy above the lowest (kJ/mol)
1	H11-O1-C2-C3 -5°; C2-C3-C4-C5 -42°	0.0
2	H11-O1-C2-C3 5°; C2-C3-C4-C5 -140°	0.2
3	H11-O1-C2-C3 -179°; C2-C3-C4-C5 -180°	1.8
4	H11-O1-C2-C3 179°; C2-C3-C4-C5 2°	2.2

## OC/C=C/c1cccc(-c2ccc(F)cc2)c1

conformer	shape	energy above the lowest (kJ/mol)
1	H18-O1-C2-C3 55°; O1-C2-C3-C4 -119°; C3-C4-C5-C6 -168°; C8-C9-C10-C11 -39°	0.0
2	H18-O1-C2-C3 55°; O1-C2-C3-C4 -120°; C3-C4-C5-C6 -2°; C8-C9-C10-C11 -40°	0.0
3	H18-O1-C2-C3 54°; O1-C2-C3-C4 -120°; C3-C4-C5-C6 8°; C8-C9-C10-C11 -38°	0.0
4	H18-O1-C2-C3 -55°; O1-C2-C3-C4 122°; C3-C4-C5-C6 -173°; C8-C9-C10-C11 -40°	0.1
5	H18-O1-C2-C3 57°; O1-C2-C3-C4 -121°; C3-C4-C5-C6 -167°; C8-C9-C10-C11 -141°	0.1

## OC/C=C\c1cccc(-c2ccc(F)cc2)c1

conformer	shape	energy above the lowest (kJ/mol)
1	H18-O1-C2-C3 -53°; O1-C2-C3-C4 -91°; C3-C4-C5-C6 -142°; C8-C9-C10-C11 -33°	0.0
2	H18-O1-C2-C3 60°; O1-C2-C3-C4 -137°; C3-C4-C5-C6 141°; C8-C9-C10-C11 -143°	1.0
3	H18-O1-C2-C3 -62°; O1-C2-C3-C4 138°; C3-C4-C5-C6 -142°; C8-C9-C10-C11 -140°	1.7
4	H18-O1-C2-C3 -61°; O1-C2-C3-C4 138°; C3-C4-C5-C6 38°; C8-C9-C10-C11 -141°	2.0
5	H18-O1-C2-C3 -52°; O1-C2-C3-C4 -90°; C3-C4-C5-C6 35°; C8-C9-C10-C11 -142°	2.7

## OC/C=C/c1cccc(-c2ccco2)c1

conformer	shape	energy above the lowest (kJ/mol)
1	H16-O1-C2-C3 54°; O1-C2-C3-C4 -121°; C3-C4-C5-C6 -171°; C8-C9-C10-C11 3°	0.0
2	H16-O1-C2-C3 54°; O1-C2-C3-C4 -120°; C3-C4-C5-C6 9°; C8-C9-C10-C11 1°	0.1
3	H16-O1-C2-C3 55°; O1-C2-C3-C4 -119°; C3-C4-C5-C6 -5°; C8-C9-C10-C11 -1°	0.1
4	H16-O1-C2-C3 -55°; O1-C2-C3-C4 121°; C3-C4-C5-C6 -5°; C8-C9-C10-C11 177°	0.2

## OC/C=C\c1cccc(-c2ccco2)c1

conformer	shape	energy above the lowest (kJ/mol)
1	H16-O1-C2-C3 -48°; O1-C2-C3-C4 -87°; C3-C4-C5-C6 -149°; C8-C9-C10-C11 177°	0.0
2	H16-O1-C2-C3 60°; O1-C2-C3-C4 -139°; C3-C4-C5-C6 143°; C8-C9-C10-C11 176°	1.9
3	H16-O1-C2-C3 60°; O1-C2-C3-C4 -137°; C3-C4-C5-C6 -39°; C8-C9-C10-C11 -2°	2.4
4	H16-O1-C2-C3 50°; O1-C2-C3-C4 90°; C3-C4-C5-C6 -35°; C8-C9-C10-C11 176°	3.7
5	H16-O1-C2-C3 44°; O1-C2-C3-C4 -109°; C3-C4-C5-C6 40°; C8-C9-C10-C11 1°	5.4

## OC/C=C/c1cccc(Br)c1

conformer	shape	energy above the lowest (kJ/mol)
1	H12-O1-C2-C3 -56°; O1-C2-C3-C4 120°; C3-C4-C5-C6 -175°	0.0
2	H12-O1-C2-C3 57°; O1-C2-C3-C4 -121°; C3-C4-C5-C6 -14°	0.2
3	H12-O1-C2-C3 66°; O1-C2-C3-C4 6°; C3-C4-C5-C6 -163°	1.2
4	H12-O1-C2-C3 180°; O1-C2-C3-C4 0°; C3-C4-C5-C6 -11°	3.0
5	H12-O1-C2-C3 170°; O1-C2-C3-C4 126°; C3-C4-C5-C6 -8°	4.8